**Electron affinities of radicals, computed (gas phase, 298.15 K, machine-learned potential, ±0.02 eV)**

radical	anion	electron affinity (eV)
CC(=O)C([NH])C(=O)OCC=O	CC(=O)C([NH-])C(=O)OCC=O	1.927
CC(=O)[C](N)C(=O)OCC=O	CC(=O)[C-](N)C(=O)OCC=O	2.148
CC(=O)C(N)C(=O)O[CH]C=O	CC(=O)C(N)C(=O)O[CH-]C=O	2.467
[CH2]C(=O)C(N)C(=O)OCC=O	[CH2-]C(=O)C(N)C(=O)OCC=O	2.537